Geometry (calculated, gas phase, Å, at the energy minimum):

48
C19H24N4O
H -3.8676 0.0117 -0.5513
C -2.8084 -1.2827 0.8370
C -2.1394 -2.6754 -1.0027
C -1.5331 0.9105 -1.9196
C 1.1034 -0.1042 -2.7483
C 0.9970 1.2757 -2.1108
H -3.7962 -1.7096 1.0209
H -0.5128 2.0766 -3.3835
C 3.2509 0.8955 3.2400
H 1.7361 1.9518 -2.5442
C -2.4711 -1.3029 -1.6187
C -1.3487 -0.5491 -2.3792
H -0.8088 -2.0374 0.5837
C -0.4001 1.8559 -2.3180
N 3.4187 -1.3295 2.3406
C 1.5672 0.0765 1.7161
C -1.8305 -2.3990 0.4709
H -1.0670 1.9619 1.8421
C 2.7568 -0.1297 2.4361
C 4.4492 0.6019 3.9173
H 0.9375 -0.0180 -3.8274
H 2.8857 2.9232 3.9222
H -0.5075 2.8121 -1.7994
H -0.1061 2.4959 0.4622
C 0.9468 1.2954 1.8462
H 1.2259 1.1910 -1.0472
C 0.0751 -1.0594 -2.1521
C -2.8656 -0.3949 -0.4106
N 5.0576 -0.5514 3.8014
C -1.8933 0.7945 -0.4371
H -1.5330 -0.6060 -3.4560
N 1.4179 2.3051 2.6338
H -3.3201 -1.4033 -2.2949
H 2.1088 -0.5061 -2.6133
H -2.3745 1.7049 -0.0662
H -1.3311 -3.1927 -1.5165
H 4.9220 1.3277 4.5687
H -2.5100 -0.7321 1.7283
C -0.3144 1.6390 1.1131
C 2.5273 2.1086 3.3027
O -0.7557 0.5250 0.3853
H -1.9426 -3.2835 1.0970
H 0.1820 -2.0469 -2.6037
N 4.5092 -1.5178 2.9929
H 0.2744 -1.1706 -1.0857
H 1.1632 -0.6993 1.0848
H -2.4533 1.2766 -2.3903
H -3.0215 -3.3156 -1.0664

Structure: c1nnnc2cc(CO[C@H]3[C@H]4CCCC[C@H]4[C@H]4CCC[C@H]43)ncc12